Electron affinities of radicals (computed, isolated molecules, 298.15 K, from a machine-learned potential, ±3 kJ/mol):

radical                         anion                            electron affinity (kJ/mol)
N[CH]C(=O)NCc1ccc(C(F)(F)F)cc1  N[CH-]C(=O)NCc1ccc(C(F)(F)F)cc1  117
NCC(=O)[N]Cc1ccc(C(F)(F)F)cc1   NCC(=O)[N-]Cc1ccc(C(F)(F)F)cc1   317